Acidities, calculated (isolated molecules, 298.15 K, machine-learned potential, ±0.5 kcal/mol)

CC(C)(C)c1nc(C#N)c[nH]1

| ion formed | atom | deprotonation enthalpy (kcal/mol) |
| --- | --- | --- |
| CC(C)(C)c1nc(C#N)c[n-]1 | N | 330.0 |

CC(C)(C)c1nc(C(F)(F)F)c[nH]1

| ion formed | atom | deprotonation enthalpy (kcal/mol) |
| --- | --- | --- |
| CC(C)(C)c1nc(C(F)(F)F)c[n-]1 | N | 335.1 |

CC(C)(C)c1nc(C(N)=O)c[nH]1

| ion formed | atom | deprotonation enthalpy (kcal/mol) |
| --- | --- | --- |
| CC(C)(C)c1nc(C(N)=O)c[n-]1 | N | 337.3 |
| CC(C)(C)c1nc(C([NH-])=O)c[nH]1 | N | 367.9 |

CC(C)(C)c1nc(CO)c[nH]1

| ion formed | atom | deprotonation enthalpy (kcal/mol) |
| --- | --- | --- |
| CC(C)(C)c1nc(CO)c[n-]1 | N | 342.9 |
| CC(C)(C)c1nc(C[O-])c[nH]1 | O | 377.4 |

CC(C)(C)c1nc(Cl)c[nH]1

| ion formed | atom | deprotonation enthalpy (kcal/mol) |
| --- | --- | --- |
| CC(C)(C)c1nc(Cl)c[n-]1 | N | 339.4 |

CC(C)(C)c1nc(F)c[nH]1

| ion formed | atom | deprotonation enthalpy (kcal/mol) |
| --- | --- | --- |
| CC(C)(C)c1nc(F)c[n-]1 | N | 342.7 |

CC(C)(C)c1nc(S(C)(=O)=O)c[nH]1

| ion formed | atom | deprotonation enthalpy (kcal/mol) |
| --- | --- | --- |
| CC(C)(C)c1nc(S(C)(=O)=O)c[n-]1 | N | 330.1 |
| [CH2-]S(=O)(=O)c1c[nH]c(C(C)(C)C)n1 | C | 370.1 |

CC(C)(C)c1nc(S)c[nH]1

| ion formed | atom | deprotonation enthalpy (kcal/mol) |
| --- | --- | --- |
| CC(C)(C)c1nc(S)c[n-]1 | N | 340.7 |
| CC(C)(C)c1nc([S-])c[nH]1 | S | 348.4 |

CC(C)(C)c1nc([N+](=O)[O-])c[nH]1

| ion formed | atom | deprotonation enthalpy (kcal/mol) |
| --- | --- | --- |
| CC(C)(C)c1nc([N+](=O)[O-])c[n-]1 | N | 327.4 |

CC(C)(C)c1ncc[nH]1

| ion formed | atom | deprotonation enthalpy (kcal/mol) |
| --- | --- | --- |
| CC(C)(C)c1ncc[n-]1 | N | 348.3 |

CC(C)c1c[nH]c(-c2ccccc2)n1

| ion formed | atom | deprotonation enthalpy (kcal/mol) |
| --- | --- | --- |
| CC(C)c1c[n-]c(-c2ccccc2)n1 | N | 341.5 |

CC(C)c1c[nH]c(C#N)n1

| ion formed | atom | deprotonation enthalpy (kcal/mol) |
| --- | --- | --- |
| CC(C)c1c[n-]c(C#N)n1 | N | 330.0 |